**Electron affinities of radicals (calculated, isolated molecules, 298.15 K, machine-learned potential, ±2 kJ/mol)**

| radical | anion | electron affinity (kJ/mol) |
| --- | --- | --- |
| BrC1=CC=C(Cc2ccccc2)[N]1 | Brc1ccc(Cc2ccccc2)[n-]1 | 245.2 |
| BrC1=CC=C[N]1 | Brc1ccc[n-]1 | 242.4 |
| [C]#CCc1ccc(CC#N)[nH]1 | [C-]#CCc1ccc(CC#N)[nH]1 | 348.1 |
| C#CCc1ccc([CH]C#N)[nH]1 | C#CCc1ccc([CH-]C#N)[nH]1 | 150.4 |
| C#CCC1=CC=C(CC#N)[N]1 | C#CCc1ccc(CC#N)[n-]1 | 249.2 |
| [C]#CCc1ccc(P(C)C)[nH]1 | [C-]#CCc1ccc(P(C)C)[nH]1 | 339.5 |
| C#CCC1=CC=C(P(C)C)[N]1 | C#CCc1ccc(P(C)C)[n-]1 | 234.9 |
| [C]#CCc1ccc[nH]1 | [C-]#CCc1ccc[nH]1 | 324.2 |
| C#CCC1=CC=C[N]1 | C#CCc1ccc[n-]1 | 213.9 |
| [C]#Cc1ccc(C(C)(C)C)[nH]1 | [C-]#Cc1ccc(C(C)(C)C)[nH]1 | 257.3 |
| C#CC1=CC=C(C(C)(C)C)[N]1 | C#Cc1ccc(C(C)(C)C)[n-]1 | 232.2 |
| [C]#Cc1ccc(C(F)(F)F)[nH]1 | [C-]#Cc1ccc(C(F)(F)F)[nH]1 | 316.5 |
| C#CC1=CC=C(C(F)(F)F)[N]1 | C#Cc1ccc(C(F)(F)F)[n-]1 | 303.3 |
| [C]#Cc1ccc(C)[nH]1 | [C-]#Cc1ccc(C)[nH]1 | 255.2 |
| [C]#Cc1ccc(C2CCC2)[nH]1 | [C-]#Cc1ccc(C2CCC2)[nH]1 | 258.2 |
| C#CC1=CC=C(C2CCC2)[N]1 | C#Cc1ccc(C2CCC2)[n-]1 | 231.9 |
| [C]#Cc1ccc(CN)[nH]1 | [C-]#Cc1ccc(CN)[nH]1 | 259.3 |
| C#CC1=CC=C(CN)[N]1 | C#Cc1ccc(CN)[n-]1 | 241.8 |
| [C]#Cc1ccc(Cc2ccccc2)[nH]1 | [C-]#Cc1ccc(Cc2ccccc2)[nH]1 | 261.9 |
| C#CC1=CC=C(Cc2ccccc2)[N]1 | C#Cc1ccc(Cc2ccccc2)[n-]1 | 239.9 |